## Bond lengths and angles (calculated, gas phase, atoms numbered as in the SMILES, hydrogens last)

### C=C(C)/C=C/c1cccc(C(F)(F)F)c1

bond,length (Å)
C1=C2,1.343
C2-C3,1.500
C2-C4,1.458
C4=C5,1.344
C5-C6,1.464
C6:C7,1.398
C7:C8,1.390
C8:C9,1.387
C9:C10,1.393
C10-C11,1.500
C11-F12,1.342
C11-F13,1.338
C11-F14,1.337
C10:C15,1.385
C15:C6,1.400

angle,value (degrees)
C1-C2-C3,121.6
C1-C2-C4,119.5
C3-C2-C4,119.0
C2-C4-C5,124.7
C4-C5-C6,126.1
C5-C6-C7,119.0
C5-C6-C15,122.9
C7-C6-C15,118.1
C6-C7-C8,121.3
C7-C8-C9,120.1
C8-C9-C10,118.9
C9-C10-C11,119.1
C9-C10-C15,121.1
C11-C10-C15,119.8

### COc1ccc([C@@H]2CCC=C2C(F)F)cc1

bond,length (Å)
C1-O2,1.414
O2-C3,1.360
C3:C4,1.393
C4:C5,1.393
C5:C6,1.391
C6-C7,1.509
C7-C8,1.546
C8-C9,1.538
C9-C10,1.504
C10=C11,1.333
C11-C12,1.486
C12-F13,1.367
C12-F14,1.358
C6:C15,1.396
C15:C16,1.385
C16:C3,1.395
C11-C7,1.514

angle,value (degrees)
C1-O2-C3,116.8
O2-C3-C4,124.4
O2-C3-C16,116.0
C4-C3-C16,119.6
C3-C4-C5,119.4
C4-C5-C6,121.7
C5-C6-C7,120.9
C5-C6-C15,117.9
C7-C6-C15,121.2
C6-C7-C8,114.3
C6-C7-C11,114.2
C8-C7-C11,101.7
C7-C8-C9,105.9
C8-C9-C10,102.9

### N#CC/C(CF)=N/O

bond,length (Å)
N1#C2,1.155
C2-C3,1.465
C3-C4,1.503
C4-C5,1.500
C5-F6,1.382
C4=N7,1.275
N7-O8,1.400

angle,value (degrees)
N1-C2-C3,178.8
C2-C3-C4,111.2
C3-C4-C5,119.9
C3-C4-N7,116.5
C5-C4-N7,123.6
C4-C5-F6,109.2
C4-N7-O8,110.5

### N#CC/C(CF)=N\O

bond,length (Å)
N1#C2,1.156
C2-C3,1.464
C3-C4,1.507
C4-C5,1.493
C5-F6,1.389
C4=N7,1.276
N7-O8,1.392

angle,value (degrees)
N1-C2-C3,178.0
C2-C3-C4,110.4
C3-C4-C5,118.5
C3-C4-N7,125.4
C5-C4-N7,116.0
C4-C5-F6,108.9
C4-N7-O8,112.5